**Computed conformers (isolated molecules, atoms numbered as in the SMILES, hydrogens last, ±0.004 eV)**

CP(C)/C=N\C(=O)CC(F)F

{"conformer": "1", "shape": "C1-P2-C4-N5 87°; C4-N5-C6-O7 -75°; N5-C6-C8-C9 162°; C6-C8-C9-F10 -73°", "relative_energy_ev": 0.000}
{"conformer": "2", "shape": "C1-P2-C4-N5 88°; C4-N5-C6-O7 -76°; N5-C6-C8-C9 166°; C6-C8-C9-F10 -74°", "relative_energy_ev": 0.000}
{"conformer": "3", "shape": "C1-P2-C4-N5 85°; C4-N5-C6-O7 -75°; N5-C6-C8-C9 -171°; C6-C8-C9-F10 74°", "relative_energy_ev": 0.002}
{"conformer": "4", "shape": "C1-P2-C4-N5 170°; C4-N5-C6-O7 69°; N5-C6-C8-C9 -55°; C6-C8-C9-F10 -63°", "relative_energy_ev": 0.037}
{"conformer": "5", "shape": "C1-P2-C4-N5 -96°; C4-N5-C6-O7 -77°; N5-C6-C8-C9 -141°; C6-C8-C9-F10 -172°", "relative_energy_ev": 0.084}

CP(C)/C=N\C(=O)CC1CC1

{"conformer": "1", "shape": "C1-P2-C4-N5 -174°; C4-N5-C6-O7 -81°; N5-C6-C8-C9 -171°; C6-C8-C9-C10 83°", "relative_energy_ev": 0.000}
{"conformer": "2", "shape": "C1-P2-C4-N5 -169°; C4-N5-C6-O7 -68°; N5-C6-C8-C9 -42°; C6-C8-C9-C10 -148°", "relative_energy_ev": 0.015}
{"conformer": "3", "shape": "C1-P2-C4-N5 172°; C4-N5-C6-O7 79°; N5-C6-C8-C9 -176°; C6-C8-C9-C10 88°", "relative_energy_ev": 0.016}
{"conformer": "4", "shape": "C1-P2-C4-N5 -171°; C4-N5-C6-O7 -74°; N5-C6-C8-C9 176°; C6-C8-C9-C10 -85°", "relative_energy_ev": 0.017}
{"conformer": "5", "shape": "C1-P2-C4-N5 172°; C4-N5-C6-O7 74°; N5-C6-C8-C9 -73°; C6-C8-C9-C10 -147°", "relative_energy_ev": 0.039}

CP(C)/C=N/C(=O)CCO

{"conformer": "1", "shape": "C1-P2-C4-N5 28°; C4-N5-C6-O7 52°; N5-C6-C8-C9 -173°; C6-C8-C9-O10 -62°; C8-C9-O10-H22 66°; hydrogen bond O10-H···O7 2.17 Å", "relative_energy_ev": 0.000}
{"conformer": "2", "shape": "C1-P2-C4-N5 -27°; C4-N5-C6-O7 -38°; N5-C6-C8-C9 54°; C6-C8-C9-O10 -72°; C8-C9-O10-H22 51°; hydrogen bond O10-H···N5 2.01 Å", "relative_energy_ev": 0.026}
{"conformer": "3", "shape": "C1-P2-C4-N5 129°; C4-N5-C6-O7 41°; N5-C6-C8-C9 179°; C6-C8-C9-O10 180°; C8-C9-O10-H22 -179°", "relative_energy_ev": 0.115}